Relaxed molecules: calculated positions (pm); atoms in the order of the SMILES, hydrogens last

C[C@@H]1C(=O)NC(=O)[C@@H]1C1CC1

atom,x (pm),y (pm),z (pm)
C1,203.8,-65.6,-15.1
C2,85.1,-40.3,-106.4
C3,101.3,86.8,-188.3
O4,201.9,129.8,-238.8
N5,-23.9,145.3,-198.4
C6,-122.5,82.0,-124.5
O7,-239.2,111.8,-125.0
C8,-54.0,-25.8,-41.4
C9,-52.2,18.4,103.0
C10,-174.8,-4.0,186.4
C11,-50.8,-85.6,211.3
H12,295.1,-68.6,-74.3
H13,214.3,13.3,59.1
H14,192.5,-160.3,37.2
H15,80.2,-120.4,-180.8
H16,-42.0,226.4,-255.4
H17,-112.6,-117.4,-48.8
H18,3.2,109.4,122.5
H19,-200.9,71.6,258.5
H20,-258.7,-52.1,138.5
H21,-51.8,-189.1,180.3
H22,6.5,-65.5,300.3

NC(=O)CCN=O

atom,x (pm),y (pm),z (pm)
N1,181.8,-15.8,103.6
C2,79.1,53.4,47.2
O3,44.9,163.3,86.2
C4,15.3,-11.3,-74.2
C5,-131.8,21.8,-82.1
N6,-215.8,-43.0,22.0
O7,-152.6,-106.8,102.7
H8,218.2,20.3,190.0
H9,190.6,-114.2,86.8
H10,65.0,29.9,-162.1
H11,31.1,-119.1,-74.4
H12,-177.1,-7.0,-177.0
H13,-149.0,128.7,-68.4